Bond lengths and angles of C#CCCC(=O)/C=C/Oc1ccccc1, computed (gas phase, atoms numbered as in the SMILES, hydrogens last):

bond,length (Å)
C1#C2,1.206
C2-C3,1.461
C3-C4,1.523
C4-C5,1.512
C5=O6,1.217
C5-C7,1.474
C7=C8,1.340
C8-O9,1.348
O9-C10,1.390
C10:C11,1.386
C11:C12,1.391
C12:C13,1.391
C13:C14,1.391
C14:C15,1.391
C15:C10,1.386

angle,value (degrees)
C1-C2-C3,178.5
C2-C3-C4,111.5
C3-C4-C5,112.6
C4-C5-O6,121.5
C4-C5-C7,115.3
O6-C5-C7,123.2
C5-C7-C8,118.9
C7-C8-O9,127.3
C8-O9-C10,116.7
O9-C10-C11,119.0
O9-C10-C15,119.2
C11-C10-C15,121.8
C10-C11-C12,118.9
C11-C12-C13,120.2